Geometry (computed, gas phase, Å, at the energy minimum):

O=C(O[C@@H]1CO[C@H]2CCC[C@H]2C1)n1cnnc1, C11H15N3O3:

Rotational constants (GHz): 1.682, 0.195, 0.190

32
O=C(O[C@@H]1CO[C@H]2CCC[C@H]2C1)n1cnnc1 C11H15N3O3
O 2.703 -1.391 -0.580
C 1.713 -1.970 -0.925
O 0.453 -1.568 -0.792
C 0.273 -0.264 -0.184
C 0.339 -0.385 1.328
O 0.115 0.882 1.903
C -1.215 1.347 1.674
C -1.289 2.777 2.205
C -1.105 3.702 0.978
C -0.760 2.767 -0.188
C -1.489 1.472 0.173
C -1.093 0.226 -0.612
N 1.747 -3.220 -1.559
C 0.718 -3.997 -2.040
N 1.181 -5.085 -2.574
N 2.571 -5.049 -2.454
C 2.879 -3.942 -1.854
H 1.075 0.385 -0.529
H 1.323 -0.717 1.651
H -0.416 -1.108 1.666
H -1.912 0.662 2.169
H -0.509 2.912 2.951
H -2.246 2.953 2.692
H -0.340 4.457 1.141
H -2.036 4.226 0.763
H 0.316 2.591 -0.222
H -1.066 3.161 -1.156
H -2.563 1.639 0.048
H -1.107 0.420 -1.686
H -1.808 -0.576 -0.415
H -0.314 -3.711 -1.967
H 3.865 -3.596 -1.603

O=C(O[C@@H]1CO[C@@H]2CCCC[C@@H]2C1)c1ccccc1C(F)(F)F, C17H19F3O3:

Rotational constants (GHz): 0.548, 0.122, 0.114

42
O=C(O[C@@H]1CO[C@@H]2CCCC[C@@H]2C1)c1ccccc1C(F)(F)F C17H19F3O3
O 2.171 -1.369 0.122
C 1.990 -0.181 0.187
O 1.085 0.488 -0.539
C 0.277 -0.323 -1.423
C -0.392 0.635 -2.397
O -1.591 1.151 -1.865
C -2.619 0.167 -1.705
C -3.460 0.653 -0.535
C -4.513 -0.362 -0.112
C -3.840 -1.679 0.254
C -3.070 -2.214 -0.946
C -2.028 -1.234 -1.490
C -0.771 -1.108 -0.635
C 2.708 0.738 1.122
C 1.962 1.714 1.780
C 2.549 2.532 2.736
C 3.898 2.393 3.027
C 4.659 1.444 2.354
C 4.074 0.612 1.407
C 4.959 -0.380 0.689
F 4.848 -1.613 1.180
F 4.695 -0.430 -0.620
F 6.250 -0.036 0.805
H 0.949 -0.997 -1.955
H 0.261 1.484 -2.583
H -0.572 0.124 -3.348
H -3.236 0.152 -2.613
H -3.908 1.608 -0.808
H -2.788 0.848 0.305
H -5.088 0.028 0.728
H -5.220 -0.533 -0.929
H -3.162 -1.517 1.097
H -4.577 -2.415 0.577
H -2.575 -3.156 -0.706
H -3.789 -2.431 -1.742
H -1.715 -1.624 -2.464
H -0.380 -2.084 -0.351
H -0.990 -0.560 0.284
H 0.915 1.818 1.537
H 1.953 3.274 3.248
H 4.366 3.027 3.767
H 5.714 1.354 2.558

O=C(O[C@@H]1CO[C@@H]2CCCC[C@H]2C1)c1ccccc1C(F)(F)F, C17H19F3O3:

Rotational constants (GHz): 0.481, 0.142, 0.129

42
O=C(O[C@@H]1CO[C@@H]2CCCC[C@H]2C1)c1ccccc1C(F)(F)F C17H19F3O3
O -2.860 0.929 1.381
C -2.161 -0.042 1.238
O -0.875 -0.011 0.889
C -0.267 1.305 0.824
C -0.729 2.006 -0.460
O 0.225 2.948 -0.898
C 1.493 2.390 -1.251
C 1.716 2.342 -2.751
C 3.156 1.903 -3.023
C 3.496 0.584 -2.329
C 3.179 0.627 -0.834
C 1.722 1.019 -0.627
C 1.241 1.079 0.811
C -2.670 -1.442 1.377
C -3.914 -1.692 0.800
C -4.475 -2.960 0.841
C -3.803 -3.990 1.485
C -2.578 -3.745 2.093
C -2.002 -2.479 2.040
C -0.689 -2.273 2.755
F 0.361 -2.321 1.929
F -0.645 -1.103 3.401
F -0.490 -3.226 3.676
H -0.590 1.858 1.703
H -1.650 2.554 -0.290
H -0.921 1.243 -1.223
H 2.231 3.075 -0.817
H 1.010 1.637 -3.200
H 1.521 3.324 -3.183
H 3.328 1.818 -4.096
H 3.832 2.682 -2.657
H 2.915 -0.222 -2.786
H 4.548 0.342 -2.486
H 3.374 -0.343 -0.375
H 3.826 1.355 -0.335
H 1.112 0.282 -1.162
H 1.467 0.164 1.359
H 1.735 1.907 1.325
H -4.429 -0.872 0.320
H -5.435 -3.139 0.379
H -4.234 -4.979 1.532
H -2.071 -4.535 2.624

O=C(O[C@@H]1CO[C@H]2CCCC[C@@H]2C1)c1ccccc1C(F)(F)F, C17H19F3O3:

Rotational constants (GHz): 0.601, 0.129, 0.120

42
O=C(O[C@@H]1CO[C@H]2CCCC[C@@H]2C1)c1ccccc1C(F)(F)F C17H19F3O3
O 2.466 1.171 -0.927
C 1.701 1.692 -0.157
O 0.393 1.432 -0.083
C -0.101 0.371 -0.926
C -1.586 0.647 -1.089
O -2.197 -0.371 -1.852
C -2.091 -1.637 -1.215
C -2.873 -2.646 -2.025
C -2.780 -4.028 -1.383
C -1.327 -4.461 -1.208
C -0.541 -3.425 -0.412
C -0.631 -2.049 -1.063
C 0.124 -0.981 -0.280
C 2.100 2.782 0.788
C 2.914 3.778 0.257
C 3.309 4.861 1.031
C 2.910 4.942 2.358
C 2.131 3.933 2.909
C 1.718 2.854 2.133
C 0.913 1.770 2.805
F -0.400 1.883 2.583
F 1.077 1.801 4.134
F 1.288 0.549 2.402
H 0.403 0.426 -1.891
H -1.747 1.585 -1.616
H -2.046 0.717 -0.096
H -2.532 -1.558 -0.207
H -3.910 -2.320 -2.107
H -2.458 -2.673 -3.035
H -3.266 -4.003 -0.403
H -3.325 -4.756 -1.985
H -1.280 -5.434 -0.717
H -0.867 -4.580 -2.194
H -0.943 -3.363 0.605
H 0.506 -3.719 -0.319
H -0.213 -2.112 -2.075
H 1.190 -1.207 -0.233
H -0.256 -0.943 0.745
H 3.226 3.691 -0.774
H 3.932 5.632 0.600
H 3.218 5.776 2.971
H 1.852 3.973 3.951

O=C(O[C@@H]1CO[C@H]2CCCC[C@H]2C1)c1ccccc1C(F)(F)F, C17H19F3O3:

Rotational constants (GHz): 0.606, 0.115, 0.104

42
O=C(O[C@@H]1CO[C@H]2CCCC[C@H]2C1)c1ccccc1C(F)(F)F C17H19F3O3
O 1.723 1.241 1.175
C 0.592 1.171 1.577
O -0.393 0.489 0.968
C -0.027 -0.173 -0.262
C -0.111 0.827 -1.405
O 0.107 0.185 -2.642
C -0.895 -0.792 -2.912
C -0.662 -1.306 -4.320
C 0.618 -2.127 -4.425
C 0.603 -3.272 -3.419
C 0.433 -2.736 -2.002
C -0.846 -1.909 -1.866
C -1.014 -1.302 -0.472
C 0.081 1.876 2.792
C -1.148 2.525 2.705
C -1.625 3.288 3.763
C -0.879 3.392 4.928
C 0.335 2.724 5.037
C 0.824 1.970 3.976
C 2.134 1.243 4.165
F 2.090 0.001 3.674
F 2.428 1.127 5.469
F 3.158 1.876 3.598
H 0.994 -0.534 -0.167
H 0.652 1.595 -1.302
H -1.104 1.298 -1.388
H -1.876 -0.299 -2.856
H -0.640 -0.455 -5.002
H -1.518 -1.927 -4.597
H 1.475 -1.481 -4.226
H 0.728 -2.509 -5.440
H 1.523 -3.853 -3.491
H -0.222 -3.951 -3.654
H 1.298 -2.116 -1.758
H 0.410 -3.554 -1.279
H -1.699 -2.568 -2.058
H -2.022 -0.891 -0.371
H -0.886 -2.059 0.303
H -1.722 2.433 1.795
H -2.574 3.796 3.675
H -1.242 3.980 5.759
H 0.901 2.777 5.953